## Conformers of C1OC[C@@H]2Cc3nnoc3[C@H]2O1 (calculated, gas phase, atoms numbered as in the SMILES, hydrogens last, ±0.4 kJ/mol)

| conformer | shape | energy above the lowest (kJ/mol) |
| --- | --- | --- |
| 1 | C5 on C4 equatorial; C10 on C11 equatorial | 0.00 |
| 2 | differs in other angles | 16.56 |